## Bond dissociation enthalpies (computed, isolated molecules, 298.15 K, ±0.5 kcal/mol)

### CC#CCC(=O)SCCO

bond: radicals formed | bond dissociation enthalpy (kcal/mol)
C-C: [CH2]C#CC + O=[C]SCCO | 69.4
C-S: CC#CC[C]=O + OCC[S] | 75.3
C-S: CC#CCC(=O)[S] + [CH2]CO | 76.8
C-C: [CH2]SC(=O)CC#CC + [CH2]O | 81.1
C-H: CC#C[CH]C(=O)SCCO + [H] (hydrogen atom) | 83.1
C-H: [CH2]C#CCC(=O)SCCO + [H] (hydrogen atom) | 91.2
C-H: CC#CCC(=O)SC[CH]O + [H] (hydrogen atom) | 91.2
C-O: [CH2]CSC(=O)CC#CC + [OH] (hydroxyl radical) | 94.7
C-H: CC#CCC(=O)S[CH]CO + [H] (hydrogen atom) | 95.4
O-H: CC#CCC(=O)SCC[O] + [H] (hydrogen atom) | 106.2
C-C: [C]#CC + [CH2]C(=O)SCCO | 117.0
C-C: [CH3] (methyl radical) + [C]#CCC(=O)SCCO | 126.6

### C1CNCCN1

C-H: [CH]1CNCCN1 + [H] (hydrogen atom) | 92.6
N-H: C1CNCC[N]1 + [H] (hydrogen atom) | 94.3

### N#Cc1ccc(CCCC=O)cc1

C-C: [CH2]c1ccc(C#N)cc1 + [CH2]CC=O | 77.1
C-C: [CH2]Cc1ccc(C#N)cc1 + [CH2]C=O | 83.6
C-C: [CH2]CCc1ccc(C#N)cc1 + [CH]=O (formyl radical) | 84.2
C-H: N#Cc1ccc([CH]CCC=O)cc1 + [H] (hydrogen atom) | 87.9
C-H: N#Cc1ccc(CCC[C]=O)cc1 + [H] (hydrogen atom) | 89.5
C-H: N#Cc1ccc(CC[CH]C=O)cc1 + [H] (hydrogen atom) | 91.2
C-H: N#Cc1ccc(C[CH]CC=O)cc1 + [H] (hydrogen atom) | 99.1
C-C: N#Cc1cc[c]cc1 + [CH2]CCC=O | 104.1
C-H: N#Cc1c[c]c(CCCC=O)cc1 + [H] (hydrogen atom) | 113.1
C-H: N#Cc1[c]cc(CCCC=O)cc1 + [H] (hydrogen atom) | 114.3
C-C: [C]#N + O=CCCCc1cc[c]cc1 | 134.3

### CON(CC(C)=O)C(=O)O

C-O: [CH3] (methyl radical) + CC(=O)CN([O])C(=O)O | 54.6
N-O: C[O] (methoxy radical) + CC(=O)C[N]C(=O)O | 59.0
C-N: CO[N]C(=O)O + [CH2]C(C)=O | 67.6
C-N: CO[N]CC(C)=O + O=[C]O | 76.9
C-C: [CH2]N(OC)C(=O)O + C[C]=O (acetyl radical) | 78.3
C-H: CON([CH]C(C)=O)C(=O)O + [H] (hydrogen atom) | 83.8
C-C: CON(C[C]=O)C(=O)O + [CH3] (methyl radical) | 86.0
C-H: [CH2]C(=O)CN(OC)C(=O)O + [H] (hydrogen atom) | 96.9
C-H: [CH2]ON(CC(C)=O)C(=O)O + [H] (hydrogen atom) | 99.3
C-O: CON([C]=O)CC(C)=O + [OH] (hydroxyl radical) | 107.6
O-H: CON(CC(C)=O)C([O])=O + [H] (hydrogen atom) | 109.7

### O=CC(C=CC1CO1)C(F)(F)F

C-C: [CH]=O (formyl radical) + FC(F)(F)[CH]C=CC1CO1 | 65.2
C-C: O=C[CH]C=CC1CO1 + F[C](F)F | 74.3
C-H: O=C[C](C=CC1CO1)C(F)(F)F + [H] (hydrogen atom) | 80.5
C-H: O=[C]C(C=CC1CO1)C(F)(F)F + [H] (hydrogen atom) | 90.1
C-H: O=CC(C=C[C]1CO1)C(F)(F)F + [H] (hydrogen atom) | 92.4
C-C: O=C[CH]C(F)(F)F + [CH]=CC1CO1 | 96.6
C-H: O=CC(C=CC1[CH]O1)C(F)(F)F + [H] (hydrogen atom) | 103.7
C-C: [CH]=CC(C=O)C(F)(F)F + [CH]1CO1 | 108.4
C-H: O=CC([C]=CC1CO1)C(F)(F)F + [H] (hydrogen atom) | 109.9
C-H: O=CC(C=[C]C1CO1)C(F)(F)F + [H] (hydrogen atom) | 110.3
C-F: O=CC(C=CC1CO1)[C](F)F + [F] (fluorine atom) | 127.0

### C=CCNC(=O)C(Br)CBr

C-Br: C=CCNC(=O)[CH]CBr + [Br] (bromine atom) | 62.8
C-Br: [CH2]C(Br)C(=O)NCC=C + [Br] (bromine atom) | 68.6
C-H: C=C[CH]NC(=O)C(Br)CBr + [H] (hydrogen atom) | 80.7
C-N: [CH2]C=C (allyl radical) + [NH]C(=O)C(Br)CBr | 83.3
C-C: C=CCN[C]=O + Br[CH]CBr | 83.7
C-C: C=CCNC(=O)[CH]Br + [CH2]Br | 83.7
C-H: C=CCNC(=O)[C](Br)CBr + [H] (hydrogen atom) | 90.7
C-C: [CH]=C (vinyl radical) + [CH2]NC(=O)C(Br)CBr | 94.7
C-H: C=CCNC(=O)C(Br)[CH]Br + [H] (hydrogen atom) | 98.1
C-N: C=CC[NH] + O=[C]C(Br)CBr | 100.4
N-H: C=CC[N]C(=O)C(Br)CBr + [H] (hydrogen atom) | 108.8
C-H: C=[C]CNC(=O)C(Br)CBr + [H] (hydrogen atom) | 109.2
C-H: [CH]=CCNC(=O)C(Br)CBr + [H] (hydrogen atom) | 112.0

### C=CN1CC(CC)CC1=O

C-C: C=CN1C[CH]CC1=O + [CH2]C (ethyl radical) | 87.1
C-C: [CH2]C1CC(=O)N(C=C)C1 + [CH3] (methyl radical) | 90.0
C-H: C=CN1[CH]C(CC)CC1=O + [H] (hydrogen atom) | 93.8
C-H: C=CN1CC(CC)[CH]C1=O + [H] (hydrogen atom) | 94.6
C-H: C=CN1C[C](CC)CC1=O + [H] (hydrogen atom) | 96.5
C-H: C=CN1CC([CH]C)CC1=O + [H] (hydrogen atom) | 99.1
C-H: [CH2]CC1CC(=O)N(C=C)C1 + [H] (hydrogen atom) | 101.6
C-N: [CH]=C (vinyl radical) + CCC1C[N]C(=O)C1 | 110.5
C-H: C=[C]N1CC(CC)CC1=O + [H] (hydrogen atom) | 111.7
C-H: [CH]=CN1CC(CC)CC1=O + [H] (hydrogen atom) | 112.8

### CC(=O)COC(=O)CF

C-C: C[C]=O (acetyl radical) + [CH2]OC(=O)CF | 82.1
C-O: [CH2]C(C)=O + [O]C(=O)CF | 84.0
C-C: [CH3] (methyl radical) + O=[C]COC(=O)CF | 86.1
C-H: CC(=O)[CH]OC(=O)CF + [H] (hydrogen atom) | 91.0
C-C: CC(=O)CO[C]=O + [CH2]F | 92.4
C-H: CC(=O)COC(=O)[CH]F + [H] (hydrogen atom) | 93.8
C-H: [CH2]C(=O)COC(=O)CF + [H] (hydrogen atom) | 96.8
C-O: CC(=O)C[O] + O=[C]CF | 98.7
C-F: [CH2]C(=O)OCC(C)=O + [F] (fluorine atom) | 104.4